Calculated conformers (gas phase, atoms numbered as in the SMILES, hydrogens last, ±0.4 kJ/mol)

**C=C/C=N\C(=O)O**

| conformer | shape | energy above the lowest (kJ/mol) |
| --- | --- | --- |
| 1 | C1-C2-C3-N4 180°; C3-N4-C5-O6 78°; N4-C5-O7-H12 -175° | 0.0 |
| 2 | C1-C2-C3-N4 -178°; C3-N4-C5-O6 -52°; N4-C5-O7-H12 3° | 5.9 |
| 3 | C1-C2-C3-N4 -37°; C3-N4-C5-O6 95°; N4-C5-O7-H12 -174° | 13.0 |
| 4 | C1-C2-C3-N4 37°; C3-N4-C5-O6 80°; N4-C5-O7-H12 -173° | 15.2 |
| 5 | C1-C2-C3-N4 -29°; C3-N4-C5-O6 -73°; N4-C5-O7-H12 3° | 24.2 |

**CCOc1c(NS(=O)(=O)c2ccccc2)cnc2n[nH]nc12**

| conformer | shape | energy above the lowest (kJ/mol) |
| --- | --- | --- |
| 1 | C1-C2-O3-C4 175°; C2-O3-C4-C5 -164°; C4-C5-N6-S7 103°; C5-N6-S7-O8 -171°; N6-S7-C10-C11 83° | 0.0 |
| 2 | C1-C2-O3-C4 80°; C2-O3-C4-C5 -175°; C4-C5-N6-S7 -104°; C5-N6-S7-O8 172°; N6-S7-C10-C11 -85° | 3.9 |